# Geometry, computed (gas phase, Å, at the energy minimum)

## COc1cc(Cc2ccccc2)ccn1, C13H13NO

Rotational constants (GHz): 1.630, 0.278, 0.269

28
COc1cc(Cc2ccccc2)ccn1 C13H13NO
H -2.18 4.73 1.03
H -0.46 -1.87 -1.70
C 0.45 -2.71 0.06
H 0.12 5.09 0.18
H -0.28 -5.84 0.27
H 1.30 3.26 -0.98
H -3.28 2.54 0.70
C 0.23 -4.97 0.67
C -2.28 2.70 0.33
C -0.37 4.13 0.05
C -1.66 3.94 0.52
C 1.70 -1.35 1.37
H 1.90 0.71 0.81
C 0.68 -0.42 -0.59
H -0.19 0.39 -2.35
O -0.08 -3.91 -0.23
C 0.30 3.10 -0.61
C -1.61 1.68 -0.32
H 2.31 -1.25 2.26
H 1.35 1.12 -1.91
H -0.11 -4.75 1.67
H 1.31 -5.14 0.70
N 1.20 -2.57 1.13
C 1.48 -0.26 0.56
C 0.16 -1.67 -0.84
C -0.31 1.87 -0.80
H -2.09 0.72 -0.45
C 0.40 0.74 -1.51

## COc1cc(N(C)C)ccn1, C8H12N2O

Rotational constants (GHz): 2.503, 0.676, 0.539

23
COc1cc(N(C)C)ccn1 C8H12N2O
N 2.25 0.32 0.30
H -0.28 -1.07 -1.40
C 0.16 0.81 1.39
H 3.89 0.26 -1.70
H 2.10 1.44 2.01
C 1.56 -0.36 -0.60
C -2.67 0.84 1.37
H -2.27 -1.60 -0.88
H -2.53 0.03 -1.53
H -0.33 1.31 2.21
C 1.53 0.89 1.27
C 0.17 -0.51 -0.60
C 3.62 -0.79 -1.64
N -1.93 -0.06 0.51
H -2.35 0.73 2.40
H -3.72 0.57 1.32
H -2.56 1.89 1.07
O 2.21 -0.95 -1.62
H 3.96 -1.32 -2.52
C -2.63 -0.60 -0.64
C -0.57 0.08 0.42
H -3.69 -0.68 -0.39
H 4.08 -1.21 -0.74

## COc1cc(O)ccn1, C6H7NO2

Rotational constants (GHz): 3.909, 1.163, 0.901

16
COc1cc(O)ccn1 C6H7NO2
C 0.29 0.77 -1.72
N -0.27 0.53 1.00
C -0.26 1.72 0.39
H -1.28 -1.41 2.41
C 0.28 -0.47 -1.12
O -0.00 -1.75 0.81
C 0.01 1.91 -0.95
H 0.01 2.89 -1.40
C -0.01 -0.52 0.25
H 0.49 -1.38 -1.66
H -0.24 -2.86 2.46
O 0.55 0.95 -3.03
H 0.45 -1.24 2.77
C -0.29 -1.81 2.20
H 0.73 0.10 -3.44
H -0.48 2.57 1.02

## COc1cc(S(C)(=O)=O)ccn1, C7H9NO3S

Rotational constants (GHz): 1.931, 0.479, 0.421

21
COc1cc(S(C)(=O)=O)ccn1 C7H9NO3S
C -0.34 -1.49 0.66
H -2.57 1.10 -2.86
S 1.86 -0.31 1.81
H -2.79 2.83 -2.48
C -1.12 0.77 -0.65
C 3.12 -0.87 0.70
O 1.69 -1.32 2.82
C 0.04 0.84 0.14
C 0.41 -0.32 0.79
H 4.03 -0.90 1.29
H -0.07 -2.39 1.20
O -1.48 1.90 -1.28
H 0.59 1.76 0.25
H -3.52 1.57 -1.45
C -2.67 1.84 -2.07
H -2.08 -2.30 -0.29
H 3.21 -0.15 -0.11
C -1.46 -1.43 -0.15
N -1.85 -0.32 -0.81
O 2.15 1.04 2.16
H 2.86 -1.86 0.33

## COc1cc([N+](=O)[O-])ccn1, C6H6N2O3

Rotational constants (GHz): 2.740, 0.688, 0.552

17
COc1cc([N+](=O)[O-])ccn1 C6H6N2O3
H -2.05 -1.45 -2.18
O -0.12 -0.69 -2.01
H -1.58 -1.08 2.08
C 0.75 0.70 -0.36
H -0.08 0.74 2.93
N -0.94 -0.95 0.13
C 0.75 1.06 0.97
H -0.86 -1.88 -3.44
C -0.13 -0.33 -0.72
H -0.79 -2.65 -1.83
C -0.08 0.44 1.90
C -1.02 -1.74 -2.38
C -0.91 -0.55 1.41
O 2.37 2.65 0.57
O 1.63 2.42 2.60
H 1.40 1.17 -1.08
N 1.66 2.13 1.41

## COc1ccnc(-c2ccccc2)c1, C12H11NO

Rotational constants (GHz): 1.492, 0.407, 0.328

25
COc1ccnc(-c2ccccc2)c1 C12H11NO
H -2.07 0.36 -0.13
H -3.48 1.80 1.27
C 1.07 -1.79 -1.34
C -0.44 2.95 2.22
C 0.66 0.30 -0.23
H -1.29 -3.03 -1.66
C -0.21 1.18 0.59
H 1.44 2.23 1.45
H -0.71 -1.35 -0.20
C -2.40 1.89 1.33
H 2.96 -1.86 -2.35
H -0.48 -3.63 -0.18
H -2.44 3.46 2.79
C 2.30 -1.26 -1.75
N 1.84 0.80 -0.60
H 0.02 3.68 2.87
C -0.44 -3.60 -1.27
H 3.57 0.45 -1.65
C -1.60 1.07 0.54
C 0.23 -0.99 -0.56
H -0.47 -4.61 -1.67
C 2.62 0.02 -1.35
O 0.79 -3.05 -1.72
C 0.36 2.14 1.43
C -1.82 2.83 2.17